Calculated proton affinities (gas phase, 298.15 K, from a machine-learned potential, ±2 kJ/mol)

Nc1cccc(S)c1

ion formed: atom; proton affinity (kJ/mol)
[NH3+]c1cccc(S)c1: N; 875
Nc1cccc([SH2+])c1: S; 807

O=Cc1cccc(S)c1

[OH+]=Cc1cccc(S)c1: O; 831
O=Cc1cccc([SH2+])c1: S; 764